Heats of reaction (calculated, isolated molecules, 298.15 K, ±3 kJ/mol)

reaction: type | ΔH (kJ/mol)
CCc1nc(C(N)=O)c[nH]1 + methane, C → ethane, CC + Cc1nc(C(N)=O)c[nH]1: exchange of groups with methane | 9.6
CCc1nc(C(N)=O)c[nH]1 + nitric acid, O[N+](=O)[O-] → CCc1nc(C(N)=O)c([N+](=O)[O-])[nH]1 + water, O: nitration of the aromatic ring with nitric acid | -87.9
COC(=O)C1CCCCC1C(=O)OC + methane, C → COC(=O)C1CCCCC1C + methyl formate, COC=O: exchange of groups with methane | 40.6
COC(=O)C1CCCCC1C(=O)OC + chlorine, ClCl → COC(=O)C1CCCCC1C(=O)OCCl + hydrogen chloride, Cl: chlorination of a saturated carbon | -115.0
C=CC=C(C(=O)C(C)C)N(C)C + water, O → C=CC=C(N(C)C)C(O)(O)C(C)C: hydration of the carbonyl group | 1.3
C=CC=C(C(=O)C(C)C)N(C)C + hydrogen bromide, Br → CC(C)C(=O)C(=CCCBr)N(C)C: addition of hydrogen bromide to the C=C bond | -56.2
C#CCNC(=O)C(N)Cl + chlorine, ClCl → C#CC(Cl)NC(=O)C(N)Cl + hydrogen chloride, Cl: chlorination of a saturated carbon | -112.8
C#CCNC(=O)C(N)Cl + water, O → aminomethylacetylene, C#CCN + NC(Cl)C(=O)O: hydrolysis of the C(=O)-N bond | 28.6